## Computed reaction energies (isolated molecules, 298.15 K, ±0.6 kcal/mol)

| reaction | heat of reaction (kcal/mol) | Gibbs energy of reaction (kcal/mol) |
| --- | --- | --- |
| CC(=O)ONCB(O)O + ClCl ⇌ O=C(CCl)ONCB(O)O + Cl | -21.8 | -20.8 |
| CC(=O)ONCBr + C ⇌ CC + O=CONCBr | 10.9 | 10.7 |
| CC(=O)ONCC(C)C + C ⇌ CC(C)C + CNOC(C)=O | 4.5 | 2.8 |